Reaction thermochemistry (calculated, gas phase, 298.15 K, ±2 kJ/mol)

reaction	heat of reaction (kJ/mol)
CS(=O)C1=CC1C(Cl)CO + Cl -> CS(=O)C1=CC1CCO + ClCl	123
CS(=O)C1(Cl)CC1CCO -> CS(=O)C1=CC1CCO + Cl	158
CS(=O)C1C(O)C1CCO -> CS(=O)C1=CC1CCO + O	145
CS(=O)C1CC1CCO -> CS(=O)C1=CC1CCO + [H][H]	233
CC(C=O)CS + [H][H] -> CC(CO)CS	-71
OCC(CS)CCl + Cl -> CC(CO)CS + ClCl	119
CC(Cl)(CO)CS + Cl -> CC(CO)CS + ClCl	143
C=C(C)CS + O -> CC(CO)CS	-28
FC(F)c1ncnnc1Cl + Cl -> FC(F)c1cnncn1 + ClCl	109
FC(F)(Cl)c1cnncn1 + Cl -> FC(F)c1cnncn1 + ClCl	114
Cc1cnncn1 + FCF -> FC(F)c1cnncn1 + C	-4
FC(F)c1cnnc(Cl)n1 + Cl -> FC(F)c1cnncn1 + ClCl	116
CC(Br)C(Br)CO -> CC=CCO + BrBr	128
CCC(O)CO -> CC=CCO + O	49
CC(Cl)CCO -> CC=CCO + Cl	69
CC(Br)CCO -> CC=CCO + Br	77
CCCC(O)C(C)O -> CC(O)C(O)C1CC1 + [H][H]	145
CC(O)C=C1CC1 + O -> CC(O)C(O)C1CC1	-95
CC(C)C(O)C(C)O -> CC(O)C(O)C1CC1 + [H][H]	150
CC(O)(Cl)C(O)C1CC1 + Cl -> CC(O)C(O)C1CC1 + ClCl	145
O=[N+]([O-])c1nc(O)ncc1Cl + O -> Oc1ncc(Cl)cn1 + O[N+](=O)[O-]	90
Oc1ncc(Cl)c(Cl)n1 + Cl -> Oc1ncc(Cl)cn1 + ClCl	121